**Vibrations, calculated (gas phase, harmonic)**

CC(=O)[C@@H]1CO[C@H](S(C)(=O)=O)C1, C7H12O4S:

Harmonic vibrations (cm^-1): 43, 55, 63, 152, 176, 182, 194, 215, 240, 262, 290, 333, 384, 428, 484, 512, 532, 587, 617, 699, 743, 790, 818, 914, 942, 962, 973, 981, 987, 1017, 1039, 1090, 1109, 1126, 1181, 1202, 1249, 1266, 1295, 1301, 1320, 1330, 1349, 1357, 1368, 1401, 1407, 1457, 1466, 1481, 1488, 1505, 1524, 1765, 3043, 3058, 3065, 3090, 3096, 3100, 3116, 3145, 3149, 3163, 3171, 3184
Zero-point energy: 5.271 eV
Entropy at 298.15 K (vibrations below 60 cm^-1 counted as 60): 463.2 J/(mol K)
Rotational constants (GHz): 1.730, 0.531, 0.485

CC(=O)N[C@@H]1C[C@@H](C(C)(C)C)CO1, C10H19NO2:

Harmonic vibrations (cm^-1): 35, 46, 59, 66, 86, 138, 172, 193, 227, 264, 272, 282, 314, 343, 351, 377, 405, 442, 453, 486, 508, 564, 631, 634, 760, 806, 894, 896, 928, 950, 950, 958, 965, 1006, 1008, 1012, 1028, 1041, 1060, 1074, 1127, 1135, 1154, 1212, 1230, 1258, 1264, 1273, 1291, 1312, 1325, 1361, 1366, 1400, 1402, 1405, 1408, 1414, 1432, 1477, 1488, 1490, 1492, 1493, 1495, 1512, 1516, 1525, 1525, 1535, 1739, 3016, 3023, 3027, 3034, 3039, 3056, 3066, 3084, 3099, 3100, 3102, 3106, 3107, 3110, 3119, 3136, 3147, 3154, 3642
Zero-point energy: 7.743 eV
Entropy at 298.15 K (vibrations below 60 cm^-1 counted as 60): 507.0 J/(mol K)
Rotational constants (GHz): 1.502, 0.412, 0.382

CC(=O)N[C@@H]1C[C@@H](C(C)=O)CO1, C8H13NO3:

Harmonic vibrations (cm^-1): 38, 47, 67, 82, 106, 114, 145, 170, 264, 297, 319, 395, 437, 472, 506, 537, 581, 632, 697, 709, 742, 802, 848, 907, 949, 957, 980, 990, 1012, 1026, 1059, 1093, 1113, 1122, 1146, 1198, 1222, 1249, 1258, 1290, 1326, 1352, 1381, 1393, 1404, 1406, 1416, 1474, 1477, 1480, 1486, 1496, 1520, 1554, 1752, 1769, 3044, 3057, 3057, 3081, 3093, 3102, 3111, 3116, 3137, 3156, 3162, 3165, 3651
Zero-point energy: 5.715 eV
Entropy at 298.15 K (vibrations below 60 cm^-1 counted as 60): 470.2 J/(mol K)
Rotational constants (GHz): 2.649, 0.500, 0.474